Calculated forces (kJ/mol/nm, ±9) and positions (nm), distorted molecules. Atoms in the order of the SMILES, hydrogens last

# CS(=O)(=O)/C=C\Cc1ccc(C#N)cc1

Energy above the relaxed shape: 119.4 kJ/mol

26
forces, positions
C -176 -261 -2531 0.3468 -0.0401 0.2504
S -1931 4711 1460 0.2214 -0.1360 0.1615
O 1645 -5038 -202 0.2607 -0.2668 0.1635
O 776 178 -881 0.0933 -0.1036 0.2228
C -1105 715 904 0.2332 -0.0829 -0.0084
C 1233 -727 -140 0.1560 0.0149 -0.0608
C 2262 -1420 1776 0.0554 0.1067 0.0041
C -4711 -1110 -1442 -0.0741 0.0781 -0.0470
C 1941 1866 -851 -0.1540 -0.0298 0.0097
C -1945 -1535 574 -0.2783 -0.0598 -0.0386
C 1524 249 -78 -0.3354 0.0137 -0.1432
C 3400 856 1531 -0.4629 -0.0171 -0.1973
N -3765 -963 -1485 -0.5653 -0.0444 -0.2349
C -2502 2301 -2826 -0.2553 0.1134 -0.2008
C 650 -3231 3332 -0.1323 0.1522 -0.1574
H 3 -735 1205 0.3494 -0.0721 0.3502
H 460 186 -246 0.3131 0.0630 0.2478
H -561 765 728 0.4398 -0.0668 0.1940
H 19 159 -225 0.3012 -0.1466 -0.0629
H -345 132 -1 0.1752 0.0303 -0.1669
H 568 1865 -356 0.0828 0.2032 -0.0229
H -156 85 -708 0.0614 0.0961 0.1145
H -72 -346 378 -0.1069 -0.0841 0.0890
H 1007 1283 -645 -0.3397 -0.1447 0.0074
H 841 -1740 1842 -0.3012 0.1809 -0.2881
H 939 1751 -1113 -0.0766 0.2279 -0.1979

# C=C(C(=O)O)C1CC1

Energy above the relaxed shape: 506.1 kJ/mol

16
forces, positions
C 401 5985 -4242 -0.1332 -0.0746 -0.0844
C -1393 -3409 689 -0.0582 -0.0273 0.0135
C 2567 -5685 4856 -0.0576 -0.1206 0.1232
O -1332 2419 -2385 0.0099 -0.1254 0.2290
O -2437 7512 -11636 -0.1152 -0.2558 0.1078
C -9883 2693 6541 0.0274 0.0836 0.0233
C 12177 -2456 -7106 0.1474 0.0971 -0.0154
C 805 3335 1192 0.0425 0.1749 -0.0925
H 647 -2110 2257 -0.1508 0.0011 -0.1801
H -1529 -2749 394 -0.1882 -0.1583 -0.0880
H 2131 -4668 10239 -0.1015 -0.2911 0.1807
H 267 -1397 -2624 0.0053 0.1424 0.1309
H -676 -107 501 0.2368 0.1448 0.0244
H -1691 3116 2125 0.2020 -0.0131 -0.0916
H 3 -346 458 0.0174 0.1572 -0.1965
H -58 -2134 -1256 0.0403 0.2860 -0.0547

# C=CCC(=O)/C=C\[C@H](O)P(C)C

Energy above the relaxed shape: 28.3 kJ/mol

27
forces, positions
C -424 -283 -1989 0.0891 -0.1304 -0.4334
C 13 905 1682 0.1530 -0.1120 -0.3217
C 513 -236 -583 0.1532 0.0183 -0.2460
C -325 99 -353 0.1043 0.0114 -0.1038
O 199 522 334 0.0694 -0.0969 -0.0577
C -156 -1959 1686 0.0928 0.1452 -0.0384
C 389 1721 -1546 0.0580 0.1632 0.0929
C -124 106 1882 0.0227 0.0764 0.2040
O -63 -710 -1386 0.0748 -0.0523 0.2086
P 430 -105 -276 -0.1687 0.0889 0.2235
C 60 -60 331 -0.2126 -0.0287 0.0880
C -723 -212 -378 -0.1832 -0.0214 0.3690
H -200 163 64 0.0393 -0.0507 -0.4863
H -133 -50 115 0.0957 -0.2244 -0.4865
H 525 -502 439 0.2002 -0.1952 -0.2762
H -52 60 -50 0.0932 0.0926 -0.2987
H -88 79 141 0.2554 0.0583 -0.2454
H -47 631 -308 0.1228 0.2276 -0.0982
H 71 -494 -54 0.0491 0.2697 0.1206
H -436 -425 -1087 0.0599 0.1266 0.2995
H 52 458 1119 0.0687 -0.0902 0.1155
H -39 -224 173 -0.1939 0.0186 -0.0090
H -349 154 -128 -0.3178 -0.0520 0.0980
H 201 246 -137 -0.1610 -0.1247 0.0976
H 443 35 -77 -0.2898 -0.0472 0.3823
H 71 -232 -12 -0.1241 -0.1109 0.3551
H 192 312 402 -0.1512 0.0292 0.4581

# C=C/C=C(\C(=O)c1cccs1)c1ccc(N)cc1

Energy above the relaxed shape: 567.8 kJ/mol

31
forces, positions
C -1391 -1283 -5748 0.1199 0.0468 0.4659
C -1395 2000 2847 0.1360 -0.0021 0.3321
C 1628 964 6183 0.0248 0.0138 0.2333
C 9957 -3503 58 0.0177 -0.0226 0.1130
C -3436 -4211 8498 0.1525 -0.0954 0.0550
O -897 1616 -1272 0.1971 -0.1944 0.1210
C 1848 4462 -6221 0.2143 -0.0520 -0.0500
C -1634 3795 -1011 0.1861 0.0653 -0.1185
C 1493 -1816 -344 0.2696 0.0969 -0.2277
C 976 345 -664 0.3624 -0.0057 -0.2465
S 1939 -1862 -571 0.3431 -0.1238 -0.1264
C -6664 -2338 -7981 -0.0782 -0.0204 0.0298
C -4692 2291 -265 -0.1633 0.0855 0.0252
C 1992 -1570 -819 -0.2795 0.0899 -0.0584
C -6541 7085 2009 -0.2915 -0.0155 -0.1634
N 8118 6363 7881 -0.4188 -0.0004 -0.2394
C 4619 -462 4186 -0.2088 -0.1142 -0.1698
C -2598 3072 -1429 -0.1008 -0.1258 -0.0680
H -264 148 323 0.0272 0.0924 0.4933
H 1996 -147 1960 0.1996 0.0406 0.5279
H 186 -271 -381 0.2317 -0.0429 0.3078
H -963 514 392 -0.0618 0.0516 0.2806
H 903 -2134 653 0.1087 0.1509 -0.1045
H -756 420 389 0.2778 0.1789 -0.2972
H -1730 -51 1515 0.4490 -0.0107 -0.3235
H 533 -482 -543 -0.1633 0.1642 0.1032
H 588 -509 -93 -0.3546 0.1702 -0.0505
H -2832 -10067 -8566 -0.4337 -0.0635 -0.2916
H -2304 2452 1195 -0.4867 0.0602 -0.2182
H -183 -3320 -2615 -0.2315 -0.1852 -0.2347
H 1502 -1496 432 -0.0384 -0.2046 -0.0912